## Calculated conformers of NC[C@@H]1C(=O)N[C@H]1C1CC1 (gas phase, atoms numbered as in the SMILES, hydrogens last, ±0.1 kcal/mol)

{"conformer": "1", "shape": "H11-N1-C2-C3 -73°; N1-C2-C3-C4 46°; N6-C7-C8-C9 -91°", "delta_e_kcal_per_mol": 0.00}
{"conformer": "2", "shape": "H11-N1-C2-C3 59°; N1-C2-C3-C4 -72°; N6-C7-C8-C9 -92°", "delta_e_kcal_per_mol": 0.86}
{"conformer": "3", "shape": "H11-N1-C2-C3 -65°; N1-C2-C3-C4 -68°; N6-C7-C8-C9 -93°", "delta_e_kcal_per_mol": 0.91}
{"conformer": "4", "shape": "H11-N1-C2-C3 -177°; N1-C2-C3-C4 167°; N6-C7-C8-C9 -165°", "delta_e_kcal_per_mol": 1.12}
{"conformer": "5", "shape": "H11-N1-C2-C3 60°; N1-C2-C3-C4 43°; N6-C7-C8-C9 34°", "delta_e_kcal_per_mol": 1.68}